# Computed enthalpies of isomers (isolated molecules, 298.15 K)

## C11H12N3P (±3 kJ/mol)

isomer	ΔH relative to the lowest isomer listed (kJ/mol)
C=Cc1ccc(P(C)C)c2nncnc12	130.4
CP(C)c1nccc(-c2ccncc2)n1	0.0

## C12H23N (±1 kJ/mol)

isomer	ΔH relative to the lowest isomer listed (kJ/mol)
C=C[C@H](N/C=C\C(C)(C)C)C(C)C	7.0
C=C[C@H](N/C=C/C(C)(C)C)C(C)C	0.0

## C11H12FN3O (±1.1 kJ/mol)

isomer	ΔH relative to the lowest isomer listed (kJ/mol)
Fc1nccc(/C=C/[C@H]2ON[C@H]3CC[C@H]23)n1	108.7
Fc1nccc(/C=C/[C@H]2ON[C@@H]3CC[C@H]32)n1	104.3
Fc1nccc(/C=C/[C@H]2ON[C@@H]3CC[C@@H]32)n1	0.0